# Computed vibrations of OCc1nc2ccc(F)cc2[nH]1, C8H7FN2O (gas phase, harmonic)

Harmonic vibrations (cm^-1): 53, 96, 160, 216, 264, 319, 336, 387, 393, 437, 474, 510, 525, 622, 625, 674, 735, 764, 791, 828, 848, 855, 959, 972, 982, 1010, 1079, 1124, 1159, 1198, 1232, 1245, 1293, 1330, 1365, 1371, 1409, 1454, 1488, 1506, 1533, 1598, 1642, 1681, 3066, 3116, 3208, 3219, 3222, 3667, 3842
Zero-point energy: 3.898 eV
Entropy at 298.15 K (vibrations below 60 cm^-1 counted as 60): 404.3 J/(mol K)
Rotational constants (GHz): 2.833, 0.513, 0.440